**Geometry (calculated, gas phase, Å, at the energy minimum)**

15
C4H9NO
C -0.987 0.061 -0.621
N -1.852 -0.981 -0.742
H 1.508 -0.781 -1.424
H 1.512 0.947 -1.063
H 1.137 0.664 2.009
H 0.192 -1.206 0.645
H 0.258 1.822 0.998
C 1.488 -0.046 -0.619
H -1.660 -1.875 -0.335
O -1.184 1.131 -1.165
C 0.249 0.808 1.395
H -0.629 0.697 2.029
H -2.652 -0.870 -1.339
H 2.382 -0.179 -0.011
C 0.237 -0.191 0.242

Structure: CC(C)C(N)=O

19
C5H9BrN2O2
C 1.238 -1.069 0.488
H -2.072 1.483 -1.643
H 0.828 0.888 0.856
Br 2.242 1.227 -1.985
H 3.459 0.002 -0.190
O -1.110 1.213 0.921
N 1.576 0.254 0.592
H -2.990 -0.024 -1.470
N -1.171 -0.881 0.090
H 3.050 1.679 0.323
C -1.562 0.416 0.107
O 1.968 -1.914 0.012
H -3.362 1.384 -0.450
H -1.477 -1.471 -0.662
C 2.688 0.757 -0.110
H -0.254 -2.461 1.081
C -2.567 0.822 -0.935
C -0.160 -1.383 1.001
H -0.323 -0.922 1.974

Structure: CC(=O)NCC(=O)NCBr

18
C7H6F3NO
C -0.467 0.617 0.461
C 0.650 0.174 1.313
H 1.278 -0.345 -1.611
F -1.462 -1.501 -2.961
C -0.558 0.889 3.383
C -0.632 0.216 -0.807
C 0.737 0.764 2.723
H -1.186 1.299 0.895
F 0.571 -1.796 -3.617
H 1.404 0.139 3.311
C 0.261 -0.729 -1.552
O 1.517 -0.590 0.942
C -0.234 -0.965 -2.952
N -1.600 0.982 3.877
H 0.326 -1.692 -1.047
F -0.302 0.175 -3.654
H -1.485 0.607 -1.347
H 1.184 1.757 2.643

Structure: N#CCC(=O)/C=C\CC(F)(F)F